Computed positions (Å) and forces (eV/Å, ±0.009), a distorted molecule. Atoms in the order of the SMILES, hydrogens last

# N[C@@H]1NC(=O)NC1=O

Energy above the relaxed shape: 0.727 eV

{"atoms": ["N", "C", "N", "C", "O", "N", "C", "O", "H", "H", "H", "H", "H"],
 "positions": [[0.989, 1.112, 1.237], [0.046, 0.098, 0.832], [0.772, -1.044, 0.161], [0.126, -1.241, -1.097], [0.428, -2.089, -1.896], [-0.905, -0.3, -1.255], [-1.012, 0.553, -0.188], [-1.759, 1.49, -0.064], [1.388, 1.565, 0.424], [0.513, 1.822, 1.779], [-0.473, -0.254, 1.726], [1.417, -1.549, 0.49], [-1.439, -0.231, -2.104]],
 "forces": [[-0.129, 0.089, 0.02], [1.318, -1.11, 0.357], [-9.617, 7.165, -4.973], [1.684, -0.985, 1.229], [-0.289, 0.194, -0.182], [0.542, -0.111, 0.611], [0.323, -0.318, -0.106], [0.104, -0.101, 0.056], [0.019, -0.009, 0.002], [0.005, 0.017, -0.005], [-0.024, 0.051, -0.044], [6.039, -4.807, 3.096], [0.026, -0.073, -0.06]]}